Enthalpies of homolysis, computed (isolated molecules, 298.15 K, ±0.4 kcal/mol)

**COC(=O)C=C=O**

bond,radicals formed,enthalpy of homolysis (kcal/mol)
C-O,methyl radical ([CH3]) + [O]C(=O)C=C=O,89.0
C-O,methoxy radical (C[O]) + O=[C]C=C=O,98.4
C-H,[CH2]OC(=O)C=C=O + hydrogen atom ([H]),99.5
C-C,CO[C]=O + [CH]=C=O,100.6
C-H,COC(=O)[C]=C=O + hydrogen atom ([H]),108.7

**COC=C=O**

bond,radicals formed,enthalpy of homolysis (kcal/mol)
C-O,methyl radical ([CH3]) + [O]C=C=O,50.5
C-O,methoxy radical (C[O]) + [CH]=C=O,78.1
C-H,CO[C]=C=O + hydrogen atom ([H]),91.8
C-H,[CH2]OC=C=O + hydrogen atom ([H]),97.5

**CP(C)C=C=O**

bond,radicals formed,enthalpy of homolysis (kcal/mol)
C-P,methyl radical ([CH3]) + C[P]C=C=O,69.2
C-P,C[P]C + [CH]=C=O,81.5
C-H,CP(C)[C]=C=O + hydrogen atom ([H]),91.0
C-H,[CH2]P(C)C=C=O + hydrogen atom ([H]),97.4

**CS(=O)C=C=O**

bond,radicals formed,enthalpy of homolysis (kcal/mol)
C-S,methyl radical ([CH3]) + O=C=C[S]=O,53.2
C-S,C[S]=O + [CH]=C=O,56.2
C-H,CS(=O)[C]=C=O + hydrogen atom ([H]),96.4
C-H,[CH2]S(=O)C=C=O + hydrogen atom ([H]),101.9

**CSC=C=O**

bond,radicals formed,enthalpy of homolysis (kcal/mol)
C-S,methyl radical ([CH3]) + O=C=C[S],60.6
C-S,C[S] + [CH]=C=O,76.6
C-H,CS[C]=C=O + hydrogen atom ([H]),87.7
C-H,[CH2]SC=C=O + hydrogen atom ([H]),95.1

**C[Si](C)(C)C=C=O**

bond,radicals formed,enthalpy of homolysis (kcal/mol)
C-Si,methyl radical ([CH3]) + C[Si](C)C=C=O,90.8
C-H,C[Si](C)(C)[C]=C=O + hydrogen atom ([H]),100.4
C-H,[CH2][Si](C)(C)C=C=O + hydrogen atom ([H]),101.4
C-Si,C[Si](C)C + [CH]=C=O,103.8

**N#CCC=C=O**

bond,radicals formed,enthalpy of homolysis (kcal/mol)
C-H,N#C[CH]C=C=O + hydrogen atom ([H]),81.6
C-C,[CH2]C#N + [CH]=C=O,82.8
C-H,N#CC[C]=C=O + hydrogen atom ([H]),103.7
C-C,[C]#N + [CH2]C=C=O,106.6

**NC=C=O**

bond,radicals formed,enthalpy of homolysis (kcal/mol)
N-H,[NH]C=C=O + hydrogen atom ([H]),82.0
C-N,amino radical ([NH2]) + [CH]=C=O,83.6
C-H,N[C]=C=O + hydrogen atom ([H]),85.0